Geometry, computed (gas phase, Å, at the energy minimum):

17
C8H6N2O
H -2.296 -2.485 -1.729
H 0.948 1.136 -1.380
C -0.929 -1.143 -2.702
H 2.319 2.420 4.370
C -0.027 0.352 1.127
H -1.752 -1.568 0.555
H -1.140 -1.510 -3.698
C 1.989 2.002 3.453
N 1.192 0.995 1.246
C -0.332 -0.177 -0.234
N -0.037 -0.154 -2.623
O -0.784 0.223 2.060
H 1.845 0.961 0.483
C 0.246 0.311 -1.405
C -1.277 -1.195 -0.341
C 1.611 1.523 2.417
C -1.576 -1.691 -1.598
SMILES: C#CNC(=O)c1cccnc1

26
C9H14O2S
C 2.625 -0.004 -0.974
H 0.952 1.710 -3.552
H 0.909 0.456 1.753
C 0.422 1.033 -2.894
C -0.088 -0.106 -3.356
C -1.751 0.010 1.141
C -0.827 -0.716 2.089
H 1.062 -0.920 2.977
C 0.448 -0.372 2.276
O -0.438 0.577 -0.724
C -1.472 -1.852 2.825
C -1.069 1.094 0.357
C 0.358 1.492 -1.476
H -2.189 -0.711 0.448
H -0.611 -0.792 -2.708
H -1.844 -2.604 2.127
H -2.328 -1.500 3.402
H 2.713 -0.254 -2.028
H 3.608 -0.029 -0.510
H -0.770 -2.329 3.505
O -1.063 2.262 0.639
H 1.974 -0.715 -0.472
H -0.073 2.490 -1.403
S 2.008 1.674 -0.747
H -2.563 0.469 1.706
H 0.007 -0.363 -4.401
SMILES: C=C[C@@H](OC(=O)CC(=C)C)SC

19
C5H11NO2
H 1.356 -2.823 -1.595
C 0.701 -2.269 -0.931
H -0.331 -2.519 -1.180
O 1.316 -0.353 -2.197
H 0.873 -2.558 0.104
H -0.421 2.434 0.854
H -1.498 0.432 -0.625
C 0.909 -0.791 -1.144
H -2.441 0.701 1.693
C -0.966 0.079 0.262
H 1.966 1.592 -0.185
H 1.054 -0.208 0.902
H -1.256 -0.960 0.431
C 0.543 0.149 0.002
C -1.396 0.907 1.466
O -1.296 2.296 1.246
N 0.958 1.526 -0.240
H 0.730 1.760 -1.201
H -0.803 0.605 2.339
SMILES: CC(=O)[C@@H](N)CCO

35
C11H20FNS2
H -0.975 -3.025 1.995
H 0.693 -3.376 0.109
H 2.221 -1.119 1.476
F -3.059 1.997 -2.216
H 0.573 2.815 -1.516
C 0.601 0.495 0.151
H 0.881 -1.167 -1.249
H 2.305 -0.200 -0.928
H -0.379 -1.405 2.172
C 1.509 2.366 -1.157
H 1.287 -3.338 1.751
C 0.858 -2.714 0.965
C -1.493 -1.786 0.331
H 1.595 3.535 1.165
H -0.095 3.110 0.888
H -1.137 -2.107 -0.650
C -0.834 0.637 -0.402
H 2.262 3.150 -1.093
C 0.899 2.699 1.121
C 1.895 -1.662 0.584
H -2.433 -2.314 0.488
C -1.850 -0.299 0.258
H -1.169 1.659 -0.217
S -3.420 -0.085 -0.659
H -2.045 0.078 1.266
H 0.467 0.275 1.212
H 1.837 1.639 -1.899
H -3.200 0.180 -3.031
C 1.430 -0.649 -0.460
H 2.776 -2.185 0.208
N 1.377 1.737 0.147
C -0.508 -2.209 1.442
H 0.858 2.236 2.106
S -0.982 0.387 -2.199
C -2.746 0.645 -2.160
SMILES: CN(C)[C@@H]1CCCCC[C@@H]2S[C@@H](F)S[C@@H]21

35
C11H20FNS2
S -0.376 -1.204 -2.191
C 0.750 -0.065 2.440
C 0.596 -1.578 2.340
H -0.485 1.340 0.504
H 2.107 1.042 -0.582
H -0.056 3.531 -0.298
C 1.419 0.430 -0.003
H 2.741 0.151 1.665
H -0.093 -1.890 3.130
C 0.565 3.041 -1.066
H 1.818 1.637 1.722
H -0.229 0.406 2.315
H 1.560 2.902 -0.655
H 0.870 -2.226 0.269
H -1.753 -1.021 1.212
H -0.207 -3.193 1.214
H -1.925 0.014 -0.866
C -0.020 0.832 -0.361
H 1.600 -0.585 -0.347
C -0.926 -0.369 -0.662
H -1.252 2.857 -2.757
H -1.813 -3.064 -2.723
N -0.015 1.774 -1.493
F -0.247 -3.780 -1.724
H 1.553 -2.054 2.568
H 1.055 0.173 3.461
C -1.134 -1.447 0.416
S -2.239 -2.632 -0.426
H -1.754 1.190 -2.536
H 0.642 3.708 -1.922
C -1.342 2.057 -2.026
C 1.750 0.572 1.481
C -1.198 -2.779 -1.873
C 0.084 -2.162 1.018
H -2.046 2.389 -1.245
SMILES: CN(C)[C@@H]1CCCCC[C@@H]2S[C@H](F)S[C@@H]21

51
C15H29N3O2S2
O 3.456 2.003 2.435
H -2.031 -2.078 0.975
C 1.507 -0.417 -0.112
N 1.345 0.853 2.897
C 2.257 -1.677 -0.601
H -0.723 1.926 1.133
H -1.076 -0.151 -4.609
H -3.038 -1.041 0.010
H -2.184 0.913 -3.774
C 2.661 0.278 0.656
H 4.118 -2.316 -0.003
C -0.490 1.614 -1.668
H -1.891 2.780 0.166
H -1.062 2.514 -1.915
N 0.262 -0.637 0.643
H 3.257 0.801 -0.097
C -1.946 -1.015 -2.839
H 1.251 0.196 -0.962
C 3.505 -0.831 1.279
C 0.346 -1.836 1.485
C -0.975 -0.557 -0.156
H -2.914 1.928 2.289
H 1.335 -1.890 1.926
H -2.150 -1.842 -3.519
C -2.175 -1.041 0.681
H 4.557 -0.555 1.308
S 2.263 1.596 1.760
C -2.767 1.273 1.429
C -1.635 1.791 0.554
H -3.345 -0.562 2.417
N 3.262 -2.002 0.425
H -2.895 -0.777 -2.360
C -1.378 0.191 -3.619
H 1.580 -2.512 -0.756
H -2.324 0.725 -1.127
H 0.199 1.630 -3.688
C -2.488 -0.153 1.880
O 1.519 2.561 1.007
H -1.650 -0.158 2.583
S -0.848 -1.748 -1.604
H 0.177 -2.764 0.930
H 0.610 0.155 -2.848
C -1.354 0.871 -0.641
H 3.187 -1.020 2.305
C -0.183 0.892 -2.980
H 1.392 1.368 3.766
H 0.427 1.979 -1.203
H -0.373 -1.786 2.298
H -3.699 1.287 0.855
H 2.715 -1.447 -1.568
H 0.405 0.689 2.554
SMILES: CN([C@@H]1CNC[C@@H]1S(N)(=O)=O)[C@@]12CCCC[C@H]1CCCCS2